**Geometry and vibrations (calculated, isolated molecules, Å, at the energy minimum)**

OC/N=C/C(F)F, C3H5F2NO

12
OC/N=C/C(F)F C3H5F2NO
O -1.559 1.193 -0.740
C -0.535 1.583 0.152
N 0.367 0.509 0.454
C 0.172 -0.621 -0.081
C 1.127 -1.725 0.248
F 1.708 -2.176 -0.894
F 0.445 -2.770 0.784
H -2.103 1.958 -0.930
H -0.951 1.921 1.103
H 0.067 2.391 -0.271
H -0.640 -0.852 -0.767
H 1.902 -1.410 0.942

Harmonic vibrations (cm^-1): 62, 113, 133, 172, 246, 350, 450, 454, 604, 653, 943, 994, 1086, 1098, 1103, 1138, 1179, 1230, 1293, 1332, 1382, 1426, 1449, 1510, 1738, 3030, 3069, 3129, 3136, 3866
Zero-point energy: 54.9 kcal/mol
Entropy at 298.15 K (vibrations below 60 cm^-1 counted as 60): 363.5 J/(mol K)
Rotational constants (GHz): 6.157, 1.212, 1.179

OC/N=C/S, C2H5NOS

10
OC/N=C/S C2H5NOS
O 2.076 -0.411 -0.349
C 0.952 -0.516 0.485
N -0.259 -0.242 -0.265
C -0.988 0.700 0.163
S -2.487 1.185 -0.592
H 1.901 -0.944 -1.128
H 1.112 0.193 1.301
H 0.859 -1.524 0.898
H -0.748 1.298 1.046
H -2.420 0.261 -1.559

Harmonic vibrations (cm^-1): 83, 170, 246, 311, 372, 407, 551, 788, 933, 957, 1055, 1070, 1113, 1249, 1355, 1376, 1437, 1528, 1671, 2704, 3014, 3050, 3063, 3831
Zero-point energy: 46.2 kcal/mol
Entropy at 298.15 K (vibrations below 60 cm^-1 counted as 60): 328.3 J/(mol K)
Rotational constants (GHz): 20.826, 1.521, 1.484

OC/N=C\S, C2H5NOS

10
OC/N=C\S C2H5NOS
O -0.782 -0.775 -2.110
C -0.106 -0.636 -0.893
N -0.377 0.656 -0.306
C -0.010 0.867 0.886
S 0.812 -0.315 1.915
H -0.737 0.076 -2.552
H 0.979 -0.736 -1.026
H -0.454 -1.446 -0.246
H -0.190 1.834 1.340
H 0.864 0.475 2.991

Harmonic vibrations (cm^-1): 64, 160, 208, 261, 405, 472, 595, 746, 859, 971, 986, 1067, 1131, 1254, 1349, 1365, 1444, 1511, 1669, 2723, 2980, 3048, 3158, 3835
Zero-point energy: 46.1 kcal/mol
Entropy at 298.15 K (vibrations below 60 cm^-1 counted as 60): 332.4 J/(mol K)
Rotational constants (GHz): 12.675, 1.973, 1.732

OC/N=C/c1ccccc1, C8H9NO

19
OC/N=C/c1ccccc1 C8H9NO
O -1.084 3.961 0.518
C -0.826 2.865 1.359
N -0.138 1.825 0.628
C -0.644 0.659 0.667
C -0.043 -0.493 -0.016
C 1.136 -0.365 -0.756
C 1.677 -1.471 -1.392
C 1.050 -2.713 -1.298
C -0.123 -2.845 -0.565
C -0.667 -1.736 0.075
H -0.273 4.138 0.035
H -1.796 2.541 1.744
H -0.185 3.155 2.196
H -1.568 0.458 1.222
H 1.608 0.605 -0.818
H 2.590 -1.370 -1.962
H 1.476 -3.573 -1.795
H -0.612 -3.806 -0.491
H -1.579 -1.834 0.649

Harmonic vibrations (cm^-1): 46, 91, 118, 144, 252, 297, 338, 400, 411, 498, 570, 626, 651, 704, 768, 864, 864, 935, 984, 996, 1013, 1017, 1044, 1047, 1072, 1101, 1115, 1174, 1192, 1244, 1253, 1330, 1352, 1368, 1399, 1440, 1486, 1527, 1532, 1630, 1652, 1704, 3007, 3014, 3056, 3173, 3185, 3196, 3207, 3212, 3828
Zero-point energy: 97.4 kcal/mol
Entropy at 298.15 K (vibrations below 60 cm^-1 counted as 60): 395.9 J/(mol K)
Rotational constants (GHz): 4.420, 0.598, 0.540

OC/N=C\c1ccccc1, C8H9NO

19
OC/N=C\c1ccccc1 C8H9NO
O 0.332 3.853 -0.355
C 0.634 2.488 -0.219
N 0.323 2.073 1.127
C -0.006 0.876 1.413
C -0.118 -0.319 0.551
C 0.673 -0.543 -0.579
C 0.514 -1.704 -1.327
C -0.438 -2.649 -0.963
C -1.223 -2.440 0.167
C -1.052 -1.290 0.924
H 0.472 4.243 0.512
H 0.054 1.960 -0.978
H 1.702 2.313 -0.397
H -0.273 0.701 2.454
H 1.436 0.167 -0.860
H 1.138 -1.871 -2.193
H -0.561 -3.548 -1.549
H -1.958 -3.176 0.461
H -1.650 -1.133 1.812

Harmonic vibrations (cm^-1): 36, 121, 154, 186, 226, 263, 376, 411, 418, 512, 568, 625, 704, 712, 760, 837, 862, 916, 956, 980, 993, 1011, 1018, 1050, 1088, 1105, 1121, 1176, 1204, 1223, 1259, 1326, 1346, 1359, 1421, 1444, 1486, 1518, 1532, 1628, 1651, 1700, 2989, 3063, 3099, 3177, 3188, 3199, 3210, 3220, 3824
Zero-point energy: 97.6 kcal/mol
Entropy at 298.15 K (vibrations below 60 cm^-1 counted as 60): 389.6 J/(mol K)
Rotational constants (GHz): 3.386, 0.724, 0.630

OC/N=C/c1ccco1, C6H7NO2

16
OC/N=C/c1ccco1 C6H7NO2
O 1.743 -2.059 2.528
C 1.529 -2.091 1.140
N 0.452 -1.195 0.780
C 0.711 -0.318 -0.105
C -0.291 0.625 -0.554
C -1.601 0.828 -0.243
C -2.032 1.928 -1.039
C -0.955 2.309 -1.773
O 0.116 1.528 -1.494
H 0.881 -2.134 2.946
H 1.245 -3.094 0.809
H 2.480 -1.815 0.678
H 1.696 -0.224 -0.574
H -2.168 0.255 0.468
H -3.009 2.376 -1.065
H -0.796 3.080 -2.503

Harmonic vibrations (cm^-1): 55, 94, 131, 142, 255, 336, 363, 415, 575, 609, 667, 760, 787, 839, 895, 900, 969, 970, 1026, 1047, 1073, 1111, 1114, 1181, 1238, 1256, 1271, 1368, 1383, 1430, 1444, 1523, 1527, 1627, 1702, 3007, 3045, 3056, 3263, 3278, 3293, 3827
Zero-point energy: 78.4 kcal/mol
Entropy at 298.15 K (vibrations below 60 cm^-1 counted as 60): 381.3 J/(mol K)
Rotational constants (GHz): 6.409, 0.718, 0.666